Calculated conformers (gas phase, atoms numbered as in the SMILES, hydrogens last, ±0.4 kJ/mol)

CC(=O)[C@@]12CCC[C@@]1(N(C)C)[C@H]1C[C@H]([N+](=O)[O-])C[C@@H]1[C@H]2NN

| conformer | shape | ΔE (kJ/mol) |
| --- | --- | --- |
| 1 | C1-C2-C4-C5 49°; C7-C8-N9-C10 79°; C13-C14-N15-O16 -43°; C19-C20-N21-N22 -71°; C20-N21-N22-H47 -30° | 0.00 |
| 2 | C1-C2-C4-C5 51°; C7-C8-N9-C10 79°; C13-C14-N15-O16 135°; C19-C20-N21-N22 177°; C20-N21-N22-H47 94° | 0.07 |
| 3 | C1-C2-C4-C5 51°; C7-C8-N9-C10 79°; C13-C14-N15-O16 -42°; C19-C20-N21-N22 -72°; C20-N21-N22-H47 -87° | 3.77 |
| 4 | C1-C2-C4-C5 51°; C7-C8-N9-C10 79°; C13-C14-N15-O16 133°; C19-C20-N21-N22 -74°; C20-N21-N22-H47 -157° | 4.71 |
| 5 | C1-C2-C4-C5 51°; C7-C8-N9-C10 -155°; C13-C14-N15-O16 143°; C19-C20-N21-N22 -173°; C20-N21-N22-H47 154° | 6.17 |

CC(=O)[C@@]12CCC[C@@H]1N2

| conformer | shape | ΔE (kJ/mol) |
| --- | --- | --- |
| 1 | C1-C2-C4-C5 -16°; hydrogen bond N9-H···O3 2.24 Å | 0.00 |
| 2 | C1-C2-C4-C5 168° | 6.47 |
| 3 | C1-C2-C4-C5 -17°; hydrogen bond N9-H···O3 2.23 Å | 15.79 |

CC(=O)[C@@]12CCC[C@@H]3NCCC[C@@]31OCC2

| conformer | shape | ΔE (kJ/mol) |
| --- | --- | --- |
| 1 | C1-C2-C4-C5 -168°; C2 on C4 axial; C16 on C4 equatorial; N9 on C8 equatorial; C12 on C13 axial; O14 on C13 equatorial; C7 on C8 axial; O14 on C13 axial; C4 on C13 equatorial | 0.00 |
| 2 | C1-C2-C4-C5 50°; C2 on C4 axial; C16 on C4 equatorial; N9 on C8 equatorial; C12 on C13 axial; O14 on C13 equatorial; C7 on C8 axial; O14 on C13 axial; C4 on C13 equatorial | 3.84 |
| 3 | C1-C2-C4-C5 -167°; C2 on C4 axial; C16 on C4 equatorial; N9 on C8 equatorial; C12 on C13 axial; O14 on C13 equatorial; C7 on C8 axial; O14 on C13 axial; C4 on C13 equatorial | 7.20 |
| 4 | C1-C2-C4-C5 52°; C2 on C4 axial; C16 on C4 equatorial; N9 on C8 equatorial; C12 on C13 axial; O14 on C13 equatorial; C7 on C8 axial; O14 on C13 axial; C4 on C13 equatorial | 14.52 |

CC(=O)[C@@]12CCC[C@@H]3NCCC[C@]31OCC2

| conformer | shape | ΔE (kJ/mol) |
| --- | --- | --- |
| 1 | C1-C2-C4-C5 86°; C2 on C4 axial; C16 on C4 equatorial; N9 on C8 equatorial; C12 on C13 equatorial; O14 on C13 axial; C7 on C8 equatorial; O14 on C13 axial; C4 on C13 equatorial | 0.00 |
| 2 | C1-C2-C4-C5 86° | 15.66 |

CC(=O)[C@@]12CCC[C@H]3NCCC[C@@]31OCC2

| conformer | shape | ΔE (kJ/mol) |
| --- | --- | --- |
| 1 | C1-C2-C4-C5 -150° | 0.00 |
| 2 | C1-C2-C4-C5 -146° | 9.14 |
| 3 | C1-C2-C4-C5 52° | 10.03 |
| 4 | C1-C2-C4-C5 -145° | 15.20 |
| 5 | C1-C2-C4-C5 55° | 25.48 |

CC(=O)[C@@]12CCC[C@H]3NCCC[C@]31OCC2

| conformer | shape | ΔE (kJ/mol) |
| --- | --- | --- |
| 1 | C1-C2-C4-C5 -11° | 0.00 |
| 2 | C1-C2-C4-C5 167° | 3.82 |
| 3 | C1-C2-C4-C5 157° | 4.34 |
| 4 | C1-C2-C4-C5 149° | 7.15 |
| 5 | C1-C2-C4-C5 -7° | 10.46 |